# Proton affinities (calculated, isolated molecules, 298.15 K, ±0.6 kcal/mol)

## CS(=O)(=O)c1cc(Cc2ccccc2)ccn1

| ion formed | atom | proton affinity (kcal/mol) |
| --- | --- | --- |
| CS(=O)(=O)c1cc(Cc2ccccc2)cc[nH+]1 | N | 221.8 |
| CS(=O)(=[OH+])c1cc(Cc2ccccc2)ccn1 | O | 206.1 |

## CC(C)CC=NCC#N

| ion formed | atom | proton affinity (kcal/mol) |
| --- | --- | --- |
| CC(C)CC=[NH+]CC#N | N | 213.0 |
| CC(C)CC=NCC#[NH+] | N | 190.2 |

## CC(C)(C)C(CN)NC(=O)c1ccccc1

| ion formed | atom | proton affinity (kcal/mol) |
| --- | --- | --- |
| CC(C)(C)C(C[NH3+])NC(=O)c1ccccc1 | N | 236.7 |
| CC(C)(C)C(CN)NC(=[OH+])c1ccccc1 | O | 226.5 |

## C=Cc1ccc(C(=O)OC)cc1N(C)C

| ion formed | atom | proton affinity (kcal/mol) |
| --- | --- | --- |
| C=Cc1ccc(C(=O)OC)cc1[NH+](C)C | N | 226.9 |
| C=Cc1ccc(C(=[OH+])OC)cc1N(C)C | O | 208.1 |

## COC(=O)CC=CCSC

| ion formed | atom | proton affinity (kcal/mol) |
| --- | --- | --- |
| COC(=O)CC=CC[SH+]C | S | 207.4 |
| COC(=[OH+])CC=CCSC | O | 205.8 |
| C[OH+]C(=O)CC=CCSC | O | 190.1 |

## COc1ncc(F)cn1

| ion formed | atom | proton affinity (kcal/mol) |
| --- | --- | --- |
| COc1ncc(F)c[nH+]1 | N | 213.4 |
| C[OH+]c1ncc(F)cn1 | O | 182.3 |

## OCC(CCc1ccccn1)c1ccc(F)cc1

| ion formed | atom | proton affinity (kcal/mol) |
| --- | --- | --- |
| OCC(CCc1cccc[nH+]1)c1ccc(F)cc1 | N | 236.7 |

## C=CC1CCN(N(C)C)CC1

| ion formed | atom | proton affinity (kcal/mol) |
| --- | --- | --- |
| C=CC1CC[NH+](N(C)C)CC1 | N | 230.4 |
| C=CC1CCN([NH+](C)C)CC1 | N | 228.5 |